# Computed enthalpies of homolysis (isolated molecules, 298.15 K, ±0.02 eV)

## CSC(Cc1ccc(N)cc1)OC(C)=O

bond: radicals formed | enthalpy of homolysis (eV)
- C-S: C[S] + CC(=O)O[CH]Cc1ccc(N)cc1 | 3.159
- C-C: CS[CH]OC(C)=O + [CH2]c1ccc(N)cc1 | 3.203
- C-S: methyl radical, [CH3] + CC(=O)OC([S])Cc1ccc(N)cc1 | 3.229
- C-O: CS[CH]Cc1ccc(N)cc1 + CC([O])=O | 3.641
- C-H: CSC([CH]c1ccc(N)cc1)OC(C)=O + hydrogen atom, [H] | 3.863
- N-H: CSC(Cc1ccc([NH])cc1)OC(C)=O + hydrogen atom, [H] | 3.923
- C-C: CSC(Cc1ccc(N)cc1)O[C]=O + methyl radical, [CH3] | 4.077
- C-H: [CH2]SC(Cc1ccc(N)cc1)OC(C)=O + hydrogen atom, [H] | 4.101
- C-H: CS[C](Cc1ccc(N)cc1)OC(C)=O + hydrogen atom, [H] | 4.124
- C-O: CSC([O])Cc1ccc(N)cc1 + acetyl radical, C[C]=O | 4.145
- C-H: [CH2]C(=O)OC(Cc1ccc(N)cc1)SC + hydrogen atom, [H] | 4.307
- C-N: CSC(Cc1cc[c]cc1)OC(C)=O + amino radical, [NH2] | 4.519
- C-C: [CH2]C(OC(C)=O)SC + Nc1cc[c]cc1 | 4.543
- C-H: CSC(Cc1[c]cc(N)cc1)OC(C)=O + hydrogen atom, [H] | 4.879
- C-H: CSC(Cc1c[c]c(N)cc1)OC(C)=O + hydrogen atom, [H] | 4.904

## COCOC(=S)CNC(C)=O

- C-O: [CH2]OC + CC(=O)NCC([O])=S | 2.821
- C-H: COCOC(=S)[CH]NC(C)=O + hydrogen atom, [H] | 3.408
- C-O: methyl radical, [CH3] + CC(=O)NCC(=S)OC[O] | 3.484
- C-C: COCO[C]=S + [CH2]NC(C)=O | 3.586
- C-N: [CH2]C(=S)OCOC + CC([NH])=O | 3.684
- C-O: methoxy radical, C[O] + [CH2]OC(=S)CNC(C)=O | 3.846
- C-C: COCOC(=S)CN[C]=O + methyl radical, [CH3] | 3.855
- C-O: COC[O] + CC(=O)NC[C]=S | 4.027
- C-N: COCOC(=S)C[NH] + acetyl radical, C[C]=O | 4.169
- C-H: CO[CH]OC(=S)CNC(C)=O + hydrogen atom, [H] | 4.231
- C-H: [CH2]C(=O)NCC(=S)OCOC + hydrogen atom, [H] | 4.271
- C-H: [CH2]OCOC(=S)CNC(C)=O + hydrogen atom, [H] | 4.274
- N-H: COCOC(=S)C[N]C(C)=O + hydrogen atom, [H] | 4.695